Geometry (calculated, isolated molecules, Å, at the energy minimum)

30
C13H11N3O2S
O -1.44 0.74 -0.32
N -0.97 1.81 -2.39
S -2.38 -1.63 0.39
H -1.85 1.55 -2.80
H 1.97 -0.43 0.14
H 0.42 -3.44 2.78
H 1.96 3.21 -2.21
N -1.02 -2.65 -1.53
C 0.82 1.69 1.46
C 1.39 -0.74 1.00
H -0.08 2.90 -3.98
C 1.28 -2.07 1.36
H -2.15 -3.96 -0.35
H -0.17 2.14 1.49
C 0.53 -2.41 2.48
H -0.53 0.49 3.48
N -0.11 -1.50 3.23
C 0.65 2.01 -0.88
C -0.79 -1.30 -1.57
H 1.45 2.18 2.21
C -1.44 -0.59 -0.60
C 1.04 2.68 -2.07
C 0.74 0.22 1.77
C -0.60 1.48 -1.11
H -0.13 -0.87 -2.31
C -1.83 -2.96 -0.56
C 0.00 -0.23 2.86
H 1.76 -2.85 0.78
O 1.45 1.97 0.22
C 0.02 2.54 -2.98

Structure: c1cncc(COc2cc[nH]c2Oc2cncs2)c1

22
C9H9N3O
H -2.75 -1.53 1.93
H 0.39 3.77 0.27
C -0.40 0.33 -1.66
C -1.42 -2.87 0.91
O -0.30 1.60 -1.02
C -0.78 -0.77 -0.71
H 1.96 -0.11 -0.08
H -1.65 -3.72 1.53
C 1.80 0.93 0.17
C 2.58 1.75 1.02
N -0.52 -3.08 -0.05
N 2.08 2.97 1.14
H 0.55 0.10 -2.15
C -1.71 -0.57 0.30
N 0.96 2.95 0.37
C -2.04 -1.64 1.13
H 3.48 1.50 1.54
H -2.16 0.40 0.44
H -1.16 0.47 -2.42
C 0.77 1.75 -0.22
C -0.21 -2.04 -0.83
H 0.54 -2.22 -1.60

Structure: c1cncc(COc2ccn[nH]2)c1

24
C11H10N2O
C 1.90 -2.18 0.98
H 0.62 1.00 -1.97
C 2.54 0.04 -0.43
H 0.17 1.67 0.09
H 0.07 -2.24 -0.16
C 3.08 -1.48 1.18
C -0.88 1.46 0.20
O -0.95 -0.28 -1.52
C 1.34 -0.59 -0.71
H 1.68 -3.06 1.57
H 2.82 0.94 -0.97
C -3.53 1.04 0.62
N -2.93 1.98 1.36
C 1.01 -1.73 0.02
N 3.41 -0.38 0.49
H -3.41 -0.48 -0.91
H 3.80 -1.81 1.92
H 0.60 -0.59 -2.73
C -2.89 0.27 -0.34
C -1.63 2.17 1.13
C 0.43 -0.06 -1.79
H -4.59 0.89 0.80
H -1.15 2.93 1.73
C -1.53 0.49 -0.56

Structure: c1cncc(COc2ccncc2)c1